Calculated proton affinities (isolated molecules, 298.15 K, machine-learned potential, ±0.5 kcal/mol):

**Sc1ncc(Cl)cn1**

ion formed,atom,proton affinity (kcal/mol)
Sc1ncc(Cl)c[nH+]1,N,208.2
[SH2+]c1ncc(Cl)cn1,S,180.3

**c1ncc(C2CC2)cn1**

ion formed,atom,proton affinity (kcal/mol)
c1ncc(C2CC2)c[nH+]1,N,218.1

**C#Cc1ccnc(C)n1**

ion formed,atom,proton affinity (kcal/mol)
C#Cc1ccnc(C)[nH+]1,N,218.6
C#Cc1cc[nH+]c(C)n1,N,218.5

**C#Cc1ccnc(O)n1**

ion formed,atom,proton affinity (kcal/mol)
C#Cc1cc[nH+]c(O)n1,N,215.9
C#Cc1ccnc(O)[nH+]1,N,215.8
C#Cc1ccnc([OH2+])n1,O,175.4

**C#Cc1ccnc(S)n1**

ion formed,atom,proton affinity (kcal/mol)
C#Cc1ccnc(S)[nH+]1,N,214.5
C#Cc1cc[nH+]c(S)n1,N,214.4
C#Cc1ccnc([SH2+])n1,S,183.7